## Conformers, computed (gas phase, atoms numbered as in the SMILES, hydrogens last, ±0.4 kJ/mol)

### CC/C=C\[C@H]1C[C@@H]1c1cccs1

{"conformer": "1", "shape": "C1-C2-C3-C4 -114°; C3-C4-C5-C6 150°; C6-C7-C8-C9 25°", "delta_e_kj_per_mol": 0.00}
{"conformer": "2", "shape": "C1-C2-C3-C4 -124°; C3-C4-C5-C6 148°; C6-C7-C8-C9 23°", "delta_e_kj_per_mol": 0.14}
{"conformer": "3", "shape": "C1-C2-C3-C4 -107°; C3-C4-C5-C6 -134°; C6-C7-C8-C9 -102°", "delta_e_kj_per_mol": 6.36}
{"conformer": "4", "shape": "C1-C2-C3-C4 -99°; C3-C4-C5-C6 -141°; C6-C7-C8-C9 -103°", "delta_e_kj_per_mol": 6.82}

### CN(C)[C@H]1C[C@@H]1/C=C/[SiH3]

{"conformer": "1", "shape": "C1-N2-C4-C5 83°; C5-C6-C7-C8 145°", "delta_e_kj_per_mol": 0.00}
{"conformer": "2", "shape": "C1-N2-C4-C5 83°; C5-C6-C7-C8 4°", "delta_e_kj_per_mol": 4.69}
{"conformer": "3", "shape": "C1-N2-C4-C5 83°; C5-C6-C7-C8 -83°", "delta_e_kj_per_mol": 6.63}

### CN(C)/C=C/[C@H]1C[C@H]1Br

{"conformer": "1", "shape": "C1-N2-C4-C5 145°; C4-C5-C6-C7 35°", "delta_e_kj_per_mol": 0.00}
{"conformer": "2", "shape": "C1-N2-C4-C5 147°; C4-C5-C6-C7 -148°", "delta_e_kj_per_mol": 7.26}